Isomers (computed, gas phase, 298.15 K):

C17H20N2OS (±4 kJ/mol):

isomer,enthalpy above the lowest of these (kJ/mol)
c1ccc(OCc2nc3c(s2)CC[C@H]2NCCC[C@H]32)cc1,0
O[C@H](Cc1ccccc1)[C@H]1c2csnc2[C@H]2CCCN[C@@H]12,8
C=Cc1cc(N)c(S)c(C)c1C#C[C@H]1CC[C@H]1NC(C)=O,164

C13H18N6O2 (±1.3 kJ/mol):

isomer,enthalpy above the lowest of these (kJ/mol)
CNC#Cc1ncnnc1NC(=O)N[C@H]1CCCC[C@@H]1O,4
CNC#Cc1ncnnc1NC(=O)N[C@H]1CCCC[C@H]1O,0